Interaction energies (computed, isolated molecules, molecules kept rigid in the shapes that they have in contact, zero with the same shapes far apart, machine-learned potential, ±0.4 kJ/mol)

**C/C=C/C(N)=O and ethane, CC, C···C**

distance (Å): energy (kJ/mol)
3.21: -3
3.41: -8
3.61: -9
3.81: -8
4.01: -7
4.31: -5
4.61: -4
5.11: -2
5.61: -1
6.61: -1
7.61: 0
9.61: 0

**C[S@@](=O)C=O and hydrogen cyanide, C#N, O···H**

1.57: -11
1.77: -25
1.97: -28
2.17: -26
2.37: -23
2.67: -19
2.97: -14
3.47: -10
3.97: -7
4.97: -4
5.97: -2
7.97: -1